**Cup cut from copper, Cu62, calculated**

Root-mean-square spreads of the atoms along three axes (Å): as cut 3.9 × 3.1 × 2.4, relaxed 2.9 × 2.4 × 2.1

Energy released: 31.0 eV, error not measured

---

**Dog cut from gallium nitride, Ga11N11, heated, 1.5 ps at each temperature**

| temperature (K) | bonds left from before heating | pieces | outcome |
| --- | --- | --- | --- |
| 300 | 96% | 1 | bends but holds |
| 700 | 96% | 1 | bends but holds |
| 1100 | 92% | 1 | bends but holds |
| 1600 | 92% | 1 | bends but holds |
| 2200 | 76% | 1 | rearranges |

---

**Dumbbell cut from potassium bromide, K16Br16, heated, 1.5 ps at each temperature**

| temperature (K) | bonds left from before heating | pieces | outcome |
| --- | --- | --- | --- |
| 300 | 100% | 1 | holds its shape |
| 700 | 96% | 1 | holds its shape |
| 1100 | 86% | 1 | bends but holds |
| 1600 | 65% | 1 | loses its order |
| 2200 | 56% | 2 | loses its order and sheds a piece |

Pieces at the end of 2200 K: 2 K8Br8

---

**Six-legged bug cut from germanium, Ge28H34, heated, 1.5 ps at each temperature**

| temperature (K) | bonds left from before heating | pieces | outcome |
| --- | --- | --- | --- |
| 300 | 100% | 1 | holds its shape |
| 700 | 100% | 1 | holds its shape |
| 1100 | 100% | 1 | holds its shape |
| 1600 | 100% | 1 | holds its shape |
| 2200 | 100% | 1 | holds its shape |

---

**Snake cut from different solids and heated, 1.5 ps at each temperature**

| cut from | atoms | 300 K | 700 K | 1100 K | 1600 K | 2200 K |
| --- | --- | --- | --- | --- | --- | --- |
| gold | Au32 | loses its shape without heat | loses its shape without heat | loses its shape without heat | loses its shape without heat | loses its shape without heat |
| silicon | H30Si18 | holds its shape | holds its shape | holds its shape | bends but holds | holds its shape |
| magnesium oxide | Mg17O17 | holds its shape | holds its shape | holds its shape | rearranges | loses its order |
| silicon | H48Si32 | holds its shape | holds its shape | holds its shape | holds its shape | holds its shape |
| lithium fluoride | Li15F15 | bends but holds | bends but holds | rearranges | loses its order | loses its order |
| lithium fluoride | Li12F12 | bends but holds | bends but holds | rearranges | loses its order | loses its order |
| silver | Ag32 | loses its shape without heat | loses its shape without heat | loses its shape without heat | loses its shape without heat | loses its shape without heat |
| cubic boron nitride | B13H44N13 | holds its shape | bends but holds | bends but holds | breaks up | breaks up |
| lithium fluoride | Li13F13 | loses its shape without heat | loses its shape without heat | loses its shape without heat | loses its shape without heat | loses its shape without heat |
| diamond | C10H16 | holds its shape | holds its shape | holds its shape | holds its shape | holds its shape |
| copper | Cu28 | loses its shape without heat | loses its shape without heat | loses its shape without heat | loses its shape without heat | loses its shape without heat |
| table salt | Na12Cl12 | loses its shape without heat | loses its shape without heat | loses its shape without heat | loses its shape without heat | loses its shape without heat |
| silicon carbide | C13H40Si12 | holds its shape | holds its shape | bends but holds | holds its shape | holds its shape |
| diamond | C22H40 | holds its shape | holds its shape | holds its shape | holds its shape | bends but holds |
| silicon carbide | C17H46Si13 | holds its shape | holds its shape | holds its shape | holds its shape | bends but holds |
| lithium fluoride | Li16F16 | bends but holds | bends but holds | bends but holds | loses its order | loses its order |
| germanium | Ge28H44 | holds its shape | holds its shape | holds its shape | holds its shape | loses a piece |
| gold | Au32 | bends but holds | bends but holds | rearranges | rearranges | loses its order |
| germanium | Ge21H36 | holds its shape | bends but holds | holds its shape | bends but holds | holds its shape |
| silicon | H42Si26 | holds its shape | holds its shape | holds its shape | holds its shape | holds its shape |
| gold | Au34 | loses its shape without heat | loses its shape without heat | loses its shape without heat | loses its shape without heat | loses its shape without heat |
| silicon carbide | C17H44Si14 | holds its shape | holds its shape | holds its shape | bends but holds | bends but holds |
| table salt | Na16Cl16 | loses its shape without heat | loses its shape without heat | loses its shape without heat | loses its shape without heat | loses its shape without heat |
| lithium fluoride | Li19F19 | loses its shape without heat | loses its shape without heat | loses its shape without heat | loses its shape without heat | loses its shape without heat |
| diamond | C10H16 | holds its shape | holds its shape | holds its shape | holds its shape | holds its shape |
| copper | Cu36 | loses its shape without heat | loses its shape without heat | loses its shape without heat | loses its shape without heat | loses its shape without heat |
| germanium | Ge11H20 | holds its shape | holds its shape | holds its shape | bends but holds | holds its shape |
| table salt | Na12Cl12 | loses its shape without heat | loses its shape without heat | loses its shape without heat | loses its shape without heat | loses its shape without heat |
| cubic boron nitride | B11H40N11 | holds its shape | bends but holds | holds its shape | holds its shape | breaks up |
| diamond | C34H46 | holds its shape | holds its shape | holds its shape | bends but holds | holds its shape |

---

**Spider cut from copper chloride, Cu12Cl12**

Root-mean-square spreads of the atoms along three axes (Å): as cut 3.9 × 2.5 × 1.3, relaxed 2.9 × 2.3 × 1.4

Energy released: 17.1 eV, ±2%

As cut (Å):
Cu (-5.30, 2.65, 2.65); Cl (-3.99, 1.35, 1.36); Cu (-2.64, -2.67, -0.02); Cu (-2.66, 2.65, -0.02); Cl (-1.32, -6.60, 1.35); Cl (-1.33, -4.00, -1.33); Cl (-1.34, -1.37, 1.32); Cl (-1.34, 1.34, -1.33); Cl (-1.29, 3.98, 1.34); Cu (0.00, -5.33, -0.01); Cu (-0.00, -0.01, 0.01); Cl (1.30, -3.95, 1.38); Cl (1.31, -1.36, -1.35); Cl (1.34, 1.36, 1.32); Cu (2.69, -7.96, 0.01); Cu (2.65, -5.33, 2.66); Cu (2.66, -2.66, -0.03); Cu (2.63, 0.02, -2.66); Cu (2.67, 2.66, 0.01); Cl (3.98, -6.65, 1.32); Cl (3.99, -1.30, 1.30); Cu (5.31, -2.66, 2.67); Cl (6.67, -4.00, 1.36); Cu (7.98, -2.62, -0.02)

Relaxed (Å):
Cu (-2.81, 0.96, 0.97); Cl (-3.63, -0.25, -0.59); Cu (-1.58, -2.48, -0.35); Cu (-1.69, 0.23, -1.35); Cl (0.31, -6.51, -0.69); Cl (-1.40, -3.01, -2.42); Cl (-1.67, -2.36, 1.79); Cl (0.16, 0.91, -2.15); Cl (-2.04, 2.31, 2.41); Cu (-0.49, -4.72, -1.53); Cu (0.15, -1.23, 1.58); Cl (1.63, -2.83, 3.34); Cl (1.88, -2.73, -0.69); Cl (1.63, 0.38, 1.42); Cu (2.18, -5.82, 0.05); Cu (2.88, -3.95, 2.02); Cu (3.94, -2.24, -0.35); Cu (0.91, -0.88, -1.25); Cu (-0.21, 1.38, 1.85); Cl (4.09, -5.22, 0.80); Cl (5.99, -1.69, -0.25); Cu (3.31, -1.51, 3.38); Cl (5.00, -0.24, 3.61); Cu (5.43, -0.99, 1.68)